Enthalpies of homolysis (computed, gas phase, 298.15 K, machine-learned potential, ±0.02 eV)

CC(Br)CCC1CCC1

bond	radicals formed	enthalpy of homolysis (eV)
C-H	CC(Br)CCC1[CH]CC1 + [H]	4.363
C-H	CC(Br)CCC1C[CH]C1 + [H]	4.337
C-H	[CH2]C(Br)CCC1CCC1 + [H]	4.330
C-H	CC(Br)C[CH]C1CCC1 + [H]	4.267
C-H	CC(Br)CC[C]1CCC1 + [H]	4.247
C-H	C[C](Br)CCC1CCC1 + [H]	4.212
C-H	CC(Br)[CH]CC1CCC1 + [H]	4.164
C-C	[CH2]CC(C)Br + [CH]1CCC1	3.929
C-C	[CH3] + Br[CH]CCC1CCC1	3.887
C-C	C[CH]Br + [CH2]CC1CCC1	3.875
C-C	[CH2]C(C)Br + [CH2]C1CCC1	3.762
C-Br	C[CH]CCC1CCC1 + [Br]	3.111

COC=Cc1ccccc1

bond	radicals formed	enthalpy of homolysis (eV)
C-C	[CH]=COC + [c]1ccccc1	5.061
C-H	COC=Cc1cc[c]cc1 + [H]	4.901
C-H	COC=Cc1[c]cccc1 + [H]	4.888
C-H	COC=Cc1c[c]ccc1 + [H]	4.874
C-H	CO[C]=Cc1ccccc1 + [H]	4.722
C-H	COC=[C]c1ccccc1 + [H]	4.536
C-O	C[O] + [CH]=Cc1ccccc1	4.343
C-H	[CH2]OC=Cc1ccccc1 + [H]	4.243
C-O	[CH3] + [O]C=Cc1ccccc1	2.390

CCC(O)C(=O)CO

bond	radicals formed	enthalpy of homolysis (eV)
O-H	CCC(O)C(=O)C[O] + [H]	4.685
O-H	CCC([O])C(=O)CO + [H]	4.660
C-H	[CH2]CC(O)C(=O)CO + [H]	4.398
C-H	C[CH]C(O)C(=O)CO + [H]	4.321
C-C	[CH3] + [CH2]C(O)C(=O)CO	3.941
C-O	[CH2]C(=O)C(O)CC + [OH]	3.858
C-O	CC[CH]C(=O)CO + [OH]	3.815
C-C	CC[CH]O + O=[C]CO	3.646
C-C	CCC(O)[C]=O + [CH2]O	3.634
C-H	CCC(O)C(=O)[CH]O + [H]	3.501
C-H	CC[C](O)C(=O)CO + [H]	3.396
C-C	[CH2]C + O=C([CH]O)CO	3.117

C=Cc1cc(OC(F)(F)F)n[nH]1

bond	radicals formed	enthalpy of homolysis (eV)
C-F	C=Cc1cc(O[C](F)F)n[nH]1 + [F]	5.509
C-C	[CH]=C + FC(F)(F)Oc1c[c][nH]n1	5.379
C-H	C=Cc1[c]c(OC(F)(F)F)n[nH]1 + [H]	5.289
C-O	C=Cc1c[c]n[nH]1 + [O]C(F)(F)F	4.946
C-H	[CH]=Cc1cc(OC(F)(F)F)n[nH]1 + [H]	4.818
C-H	C=[C]c1cc(OC(F)(F)F)n[nH]1 + [H]	4.567
N-H	C=CC1=CC(OC(F)(F)F)=N[N]1 + [H]	4.250
C-O	C=Cc1cc([O])n[nH]1 + F[C](F)F	3.425

CS(=O)(=O)CC=Cc1cccc(CO)c1

bond	radicals formed	enthalpy of homolysis (eV)
C-C	[CH]=CCS(C)(=O)=O + OCc1c[c]ccc1	5.091
C-H	CS(=O)(=O)CC=Cc1cc[c]c(CO)c1 + [H]	4.908
C-H	CS(=O)(=O)CC=Cc1c[c]cc(CO)c1 + [H]	4.893
C-H	CS(=O)(=O)CC=Cc1[c]ccc(CO)c1 + [H]	4.883
C-H	CS(=O)(=O)C[C]=Cc1cccc(CO)c1 + [H]	4.793
C-H	CS(=O)(=O)CC=Cc1[c]c(CO)ccc1 + [H]	4.771
C-C	[CH2]S(C)(=O)=O + [CH]=Cc1cccc(CO)c1	4.606
O-H	CS(=O)(=O)CC=Cc1cccc(C[O])c1 + [H]	4.555
C-H	CS(=O)(=O)CC=[C]c1cccc(CO)c1 + [H]	4.536
C-H	[CH2]S(=O)(=O)CC=Cc1cccc(CO)c1 + [H]	4.532
C-C	CS(=O)(=O)CC=Cc1c[c]ccc1 + [CH2]O	4.306
C-H	CS(=O)(=O)CC=Cc1cccc([CH]O)c1 + [H]	3.678
C-H	CS(=O)(=O)[CH]C=Cc1cccc(CO)c1 + [H]	3.603
C-O	[CH2]c1cccc(C=CCS(C)(=O)=O)c1 + [OH]	3.527
C-S	[CH3] + O=[S](=O)CC=Cc1cccc(CO)c1	3.131
C-S	C[S](=O)=O + [CH2]C=Cc1cccc(CO)c1	2.349